Proton affinities (calculated, gas phase, 298.15 K, ±0.5 kcal/mol):

CSc1ccnc(C(C)C)c1:

| ion formed | atom | proton affinity (kcal/mol) |
| --- | --- | --- |
| CSc1cc[nH+]c(C(C)C)c1 | N | 233.6 |
| C[SH+]c1ccnc(C(C)C)c1 | S | 194.7 |

Fc1cnccc1Cl:

| ion formed | atom | proton affinity (kcal/mol) |
| --- | --- | --- |
| Fc1c[nH+]ccc1Cl | N | 213.5 |

C=CC(OC(=O)Cc1ccccc1)C(=O)OC:

| ion formed | atom | proton affinity (kcal/mol) |
| --- | --- | --- |
| C=CC(OC(=[OH+])Cc1ccccc1)C(=O)OC | O | 208.2 |
| C=CC(OC(=O)Cc1ccccc1)C(=[OH+])OC | O | 205.4 |
| C=CC([OH+]C(=O)Cc1ccccc1)C(=O)OC | O | 195.1 |

C=CNC(C=C)c1ccc(Cl)cc1:

| ion formed | atom | proton affinity (kcal/mol) |
| --- | --- | --- |
| C=C[NH2+]C(C=C)c1ccc(Cl)cc1 | N | 217.3 |

CC(=O)NCC(=O)CC(C)(C)C:

| ion formed | atom | proton affinity (kcal/mol) |
| --- | --- | --- |
| CC(=[OH+])NCC(=O)CC(C)(C)C | O | 217.5 |

C=NC(=O)COC(C)=O:

| ion formed | atom | proton affinity (kcal/mol) |
| --- | --- | --- |
| C=[NH+]C(=O)COC(C)=O | N | 209.4 |
| C=NC(=[OH+])COC(C)=O | O | 201.9 |

C=C(C1(C)CCC(O)(C(C)(C)Br)C1)[Si](C)(C)C:

| ion formed | atom | proton affinity (kcal/mol) |
| --- | --- | --- |
| C=C(C1(C)CCC([OH2+])(C(C)(C)Br)C1)[Si](C)(C)C | O | 207.4 |